Isomers of C11H7N3 (calculated, gas phase, 298.15 K, machine-learned potential, ±3 kJ/mol)

| isomer | ΔH relative to the lowest isomer listed (kJ/mol) |
| --- | --- |
| c1ccc2c(c1)ncc1ccnnc12 | 27 |
| c1ccc2c(c1)ccc1ncnnc12 | 16 |
| N#Cc1ncc(-c2ccccc2)cn1 | 10 |
| N#Cc1nccc(-c2ccccc2)n1 | 0 |